Conformers, computed (gas phase, atoms numbered as in the SMILES, hydrogens last, ±0.4 kJ/mol)

C=C/C=C(/C1CC1)[Si](C)(C)C

{"conformer": "1", "shape": "C1-C2-C3-C4 180°; C3-C4-C5-C6 98°; C3-C4-Si8-C9 59°", "relative_energy_kj_per_mol": 0.00}
{"conformer": "2", "shape": "C1-C2-C3-C4 -49°; C3-C4-C5-C6 -31°; C3-C4-Si8-C9 -148°", "relative_energy_kj_per_mol": 15.77}
{"conformer": "3", "shape": "C1-C2-C3-C4 -52°; C3-C4-C5-C6 92°; C3-C4-Si8-C9 -149°", "relative_energy_kj_per_mol": 19.51}

C=C/C=C(\C1CC1)[Si](C)(C)C

{"conformer": "1", "shape": "C1-C2-C3-C4 180°; C3-C4-C5-C6 -53°; C3-C4-Si8-C9 113°", "relative_energy_kj_per_mol": 0.00}
{"conformer": "2", "shape": "C1-C2-C3-C4 -180°; C3-C4-C5-C6 37°; C3-C4-Si8-C9 -120°", "relative_energy_kj_per_mol": 6.96}
{"conformer": "3", "shape": "C1-C2-C3-C4 35°; C3-C4-C5-C6 120°; C3-C4-Si8-C9 9°", "relative_energy_kj_per_mol": 14.20}

C=C/C=C(/C1CCC1)C1CC1

{"conformer": "1", "shape": "C1-C2-C3-C4 -180°; C3-C4-C5-C6 13°; C3-C4-C9-C10 123°", "relative_energy_kj_per_mol": 0.00}
{"conformer": "2", "shape": "C1-C2-C3-C4 180°; C3-C4-C5-C6 -113°; C3-C4-C9-C10 49°", "relative_energy_kj_per_mol": 2.27}
{"conformer": "3", "shape": "C1-C2-C3-C4 -180°; C3-C4-C5-C6 103°; C3-C4-C9-C10 54°", "relative_energy_kj_per_mol": 6.49}
{"conformer": "4", "shape": "C1-C2-C3-C4 -179°; C3-C4-C5-C6 13°; C3-C4-C9-C10 130°", "relative_energy_kj_per_mol": 9.22}

C=C/C=C(\C1CCC1)C1CC1

{"conformer": "1", "shape": "C1-C2-C3-C4 -178°; C3-C4-C5-C6 112°; C3-C4-C9-C10 92°", "relative_energy_kj_per_mol": 0.00}
{"conformer": "2", "shape": "C1-C2-C3-C4 -180°; C3-C4-C5-C6 -90°; C3-C4-C9-C10 23°", "relative_energy_kj_per_mol": 0.73}
{"conformer": "3", "shape": "C1-C2-C3-C4 179°; C3-C4-C5-C6 -172°; C3-C4-C9-C10 -97°", "relative_energy_kj_per_mol": 8.13}
{"conformer": "4", "shape": "C1-C2-C3-C4 179°; C3-C4-C5-C6 -56°; C3-C4-C9-C10 27°", "relative_energy_kj_per_mol": 9.59}
{"conformer": "5", "shape": "C1-C2-C3-C4 -41°; C3-C4-C5-C6 -149°; C3-C4-C9-C10 21°", "relative_energy_kj_per_mol": 11.59}

C=C/C=C(/CC(C)=O)C1CC1

{"conformer": "1", "shape": "C1-C2-C3-C4 179°; C3-C4-C5-C6 -114°; C4-C5-C6-C7 -174°; C3-C4-C9-C10 -123°", "relative_energy_kj_per_mol": 0.00}
{"conformer": "2", "shape": "C1-C2-C3-C4 -179°; C3-C4-C5-C6 114°; C4-C5-C6-C7 -71°; C3-C4-C9-C10 51°", "relative_energy_kj_per_mol": 0.13}
{"conformer": "3", "shape": "C1-C2-C3-C4 180°; C3-C4-C5-C6 105°; C4-C5-C6-C7 -52°; C3-C4-C9-C10 -123°", "relative_energy_kj_per_mol": 2.19}

C=C/C=C(\CC(C)=O)C1CC1

{"conformer": "1", "shape": "C1-C2-C3-C4 -177°; C3-C4-C5-C6 101°; C4-C5-C6-C7 -85°; C3-C4-C9-C10 91°", "relative_energy_kj_per_mol": 0.00}
{"conformer": "2", "shape": "C1-C2-C3-C4 180°; C3-C4-C5-C6 -105°; C4-C5-C6-C7 69°; C3-C4-C9-C10 93°", "relative_energy_kj_per_mol": 0.87}
{"conformer": "3", "shape": "C1-C2-C3-C4 178°; C3-C4-C5-C6 -66°; C4-C5-C6-C7 -50°; C3-C4-C9-C10 -138°", "relative_energy_kj_per_mol": 1.27}
{"conformer": "4", "shape": "C1-C2-C3-C4 -178°; C3-C4-C5-C6 -93°; C4-C5-C6-C7 -166°; C3-C4-C9-C10 98°", "relative_energy_kj_per_mol": 3.41}
{"conformer": "5", "shape": "C1-C2-C3-C4 179°; C3-C4-C5-C6 -110°; C4-C5-C6-C7 -174°; C3-C4-C9-C10 -101°", "relative_energy_kj_per_mol": 3.85}